Conformers (computed, gas phase, atoms numbered as in the SMILES, hydrogens last, from a machine-learned potential, ±0.1 kcal/mol)

C#CC[C@@H](C=C)S/C=C/P(C)C

conformer,shape,relative energy (kcal/mol)
1,C2-C3-C4-C5 64°; C3-C4-C5-C6 -127°; C3-C4-S7-C8 175°; C4-S7-C8-C9 -160°; C8-C9-P10-C11 -134°,0.00
2,C2-C3-C4-C5 65°; C3-C4-C5-C6 -125°; C3-C4-S7-C8 177°; C4-S7-C8-C9 -166°; C8-C9-P10-C11 124°,0.01
3,C2-C3-C4-C5 -59°; C3-C4-C5-C6 -124°; C3-C4-S7-C8 171°; C4-S7-C8-C9 -165°; C8-C9-P10-C11 123°,0.33
4,C2-C3-C4-C5 171°; C3-C4-C5-C6 10°; C3-C4-S7-C8 -66°; C4-S7-C8-C9 156°; C8-C9-P10-C11 137°,0.54
5,C2-C3-C4-C5 173°; C3-C4-C5-C6 8°; C3-C4-S7-C8 86°; C4-S7-C8-C9 -171°; C8-C9-P10-C11 130°,1.33

C#CC[C@@H](C=C)S/C=C\P(C)C

conformer,shape,relative energy (kcal/mol)
1,C2-C3-C4-C5 65°; C3-C4-C5-C6 9°; C3-C4-S7-C8 -66°; C4-S7-C8-C9 149°; C8-C9-P10-C11 175°,0.00
2,C2-C3-C4-C5 65°; C3-C4-C5-C6 9°; C3-C4-S7-C8 -66°; C4-S7-C8-C9 144°; C8-C9-P10-C11 74°,0.02
3,C2-C3-C4-C5 65°; C3-C4-C5-C6 -124°; C3-C4-S7-C8 176°; C4-S7-C8-C9 154°; C8-C9-P10-C11 77°,0.27
4,C2-C3-C4-C5 66°; C3-C4-C5-C6 8°; C3-C4-S7-C8 -67°; C4-S7-C8-C9 162°; C8-C9-P10-C11 174°,0.57
5,C2-C3-C4-C5 174°; C3-C4-C5-C6 -123°; C3-C4-S7-C8 176°; C4-S7-C8-C9 172°; C8-C9-P10-C11 -180°,0.68

C#CC[C@@H](C=C)S/C=C\S

conformer,shape,relative energy (kcal/mol)
1,C2-C3-C4-C5 170°; C3-C4-C5-C6 12°; C3-C4-S7-C8 -69°; C4-S7-C8-C9 107°; C8-C9-S10-H20 -3°,0.00
2,C2-C3-C4-C5 63°; C3-C4-C5-C6 -127°; C3-C4-S7-C8 175°; C4-S7-C8-C9 -149°; C8-C9-S10-H20 9°,0.34
3,C2-C3-C4-C5 65°; C3-C4-C5-C6 8°; C3-C4-S7-C8 -65°; C4-S7-C8-C9 140°; C8-C9-S10-H20 -5°,0.46
4,C2-C3-C4-C5 64°; C3-C4-C5-C6 -124°; C3-C4-S7-C8 176°; C4-S7-C8-C9 -179°; C8-C9-S10-H20 -7°,0.91
5,C2-C3-C4-C5 174°; C3-C4-C5-C6 -123°; C3-C4-S7-C8 177°; C4-S7-C8-C9 177°; C8-C9-S10-H20 -5°,1.44

C#CC[C@@H](C=C)S/C=C\c1ccc(N)cc1

conformer,shape,relative energy (kcal/mol)
1,C2-C3-C4-C5 65°; C3-C4-C5-C6 9°; C3-C4-S7-C8 -67°; C4-S7-C8-C9 157°; C8-C9-C10-C11 19°,0.00
2,C2-C3-C4-C5 -58°; C3-C4-C5-C6 -124°; C3-C4-S7-C8 169°; C4-S7-C8-C9 -163°; C8-C9-C10-C11 159°,0.07
3,C2-C3-C4-C5 171°; C3-C4-C5-C6 9°; C3-C4-S7-C8 -67°; C4-S7-C8-C9 155°; C8-C9-C10-C11 23°,0.47
4,C2-C3-C4-C5 69°; C3-C4-C5-C6 6°; C3-C4-S7-C8 72°; C4-S7-C8-C9 -158°; C8-C9-C10-C11 160°,0.52
5,C2-C3-C4-C5 69°; C3-C4-C5-C6 5°; C3-C4-S7-C8 73°; C4-S7-C8-C9 -156°; C8-C9-C10-C11 -19°,0.54

C#CC[C@@H](C=C)S/C=C\c1ccc(OC)cc1

conformer,shape,relative energy (kcal/mol)
1,C2-C3-C4-C5 65°; C3-C4-C5-C6 -124°; C3-C4-S7-C8 176°; C4-S7-C8-C9 167°; C8-C9-C10-C11 23°,0.00
2,C2-C3-C4-C5 -59°; C3-C4-C5-C6 -123°; C3-C4-S7-C8 169°; C4-S7-C8-C9 173°; C8-C9-C10-C11 18°,0.33
3,C2-C3-C4-C5 68°; C3-C4-C5-C6 -123°; C3-C4-S7-C8 66°; C4-S7-C8-C9 -156°; C8-C9-C10-C11 -26°,0.79
4,C2-C3-C4-C5 68°; C3-C4-C5-C6 6°; C3-C4-S7-C8 75°; C4-S7-C8-C9 -177°; C8-C9-C10-C11 -175°,0.95

C#CC/C=C/S[C@@H](C=C)C(C)(C)C

conformer,shape,relative energy (kcal/mol)
1,C2-C3-C4-C5 4°; C4-C5-S6-C7 147°; C5-S6-C7-C8 68°; S6-C7-C8-C9 -112°; S6-C7-C10-C11 -178°,0.00
2,C2-C3-C4-C5 125°; C4-C5-S6-C7 141°; C5-S6-C7-C8 67°; S6-C7-C8-C9 -113°; S6-C7-C10-C11 -178°,0.66
3,C2-C3-C4-C5 -4°; C4-C5-S6-C7 -153°; C5-S6-C7-C8 66°; S6-C7-C8-C9 16°; S6-C7-C10-C11 -179°,1.85
4,C2-C3-C4-C5 -5°; C4-C5-S6-C7 -140°; C5-S6-C7-C8 -39°; S6-C7-C8-C9 -102°; S6-C7-C10-C11 60°,2.11